## Conformers (calculated, gas phase, atoms numbered as in the SMILES, hydrogens last, ±0.1 kcal/mol)

### C[C@H]1CC[C@H](NO)[C@@H](C(=O)O[C@H](C)P(C)C)C1

| conformer | shape | ΔE (kcal/mol) |
| --- | --- | --- |
| 1 | C4-C5-N6-O7 -59°; C5-N6-O7-H28 -106°; C5-C8-C9-O10 78°; C8-C9-O11-C12 176°; C9-O11-C12-C13 -84°; C1 on C2 equatorial; N6 on C5 equatorial; C9 on C8 equatorial | 0.00 |
| 2 | C4-C5-N6-O7 175°; C5-N6-O7-H28 -43°; C5-C8-C9-O10 45°; C8-C9-O11-C12 -179°; C9-O11-C12-C13 -89°; C1 on C2 equatorial; N6 on C5 equatorial; C9 on C8 equatorial | 1.54 |
| 3 | C4-C5-N6-O7 -69°; C5-N6-O7-H28 122°; C5-C8-C9-O10 101°; C8-C9-O11-C12 -176°; C9-O11-C12-C13 74°; C1 on C2 equatorial; N6 on C5 equatorial; C9 on C8 equatorial | 3.72 |
| 4 | C4-C5-N6-O7 164°; C5-N6-O7-H28 131°; C5-C8-C9-O10 26°; C8-C9-O11-C12 -176°; C9-O11-C12-C13 -87° | 4.56 |
| 5 | C4-C5-N6-O7 58°; C5-N6-O7-H28 125°; C5-C8-C9-O10 -145°; C8-C9-O11-C12 180°; C9-O11-C12-C13 -97° | 4.73 |

### C[C@H]1CC[C@@H](NO)[C@H](C(=O)O[C@H](C)P(C)C)C1

| conformer | shape | ΔE (kcal/mol) |
| --- | --- | --- |
| 1 | C4-C5-N6-O7 56°; C5-N6-O7-H28 118°; C5-C8-C9-O10 -72°; C8-C9-O11-C12 178°; C9-O11-C12-C13 -101°; C1 on C2 axial; N6 on C5 equatorial; C9 on C8 equatorial | 0.00 |
| 2 | C4-C5-N6-O7 177°; C5-N6-O7-H28 121°; C5-C8-C9-O10 9°; C8-C9-O11-C12 -177°; C9-O11-C12-C13 -133°; C1 on C2 equatorial; N6 on C5 axial; C9 on C8 axial | 0.42 |
| 3 | C4-C5-N6-O7 -72°; C5-N6-O7-H28 126°; C5-C8-C9-O10 14°; C8-C9-O11-C12 -177°; C9-O11-C12-C13 -129°; C1 on C2 equatorial; N6 on C5 axial; C9 on C8 axial | 0.98 |
| 4 | C4-C5-N6-O7 -58°; C5-N6-O7-H28 -125°; C5-C8-C9-O10 129°; C8-C9-O11-C12 179°; C9-O11-C12-C13 -82°; C1 on C2 axial; N6 on C5 equatorial; C9 on C8 equatorial | 0.99 |
| 5 | C4-C5-N6-O7 -72°; C5-N6-O7-H28 125°; C5-C8-C9-O10 -131°; C8-C9-O11-C12 -179°; C9-O11-C12-C13 -85°; C1 on C2 equatorial; N6 on C5 axial; C9 on C8 axial | 1.64 |